Calculated conformers of CSC[C@H](OC(C)=O)C(C)C (isolated molecules, atoms numbered as in the SMILES, hydrogens last, ±0.4 kJ/mol):

{"conformer": "1", "shape": "C1-S2-C3-C4 -66°; S2-C3-C4-O5 -60°; C3-C4-O5-C6 107°; C4-O5-C6-C7 -173°; C3-C4-C9-C10 -176°", "energy_above_the_lowest_kj_per_mol": 0.00}
{"conformer": "2", "shape": "C1-S2-C3-C4 -69°; S2-C3-C4-O5 -56°; C3-C4-O5-C6 105°; C4-O5-C6-C7 -172°; C3-C4-C9-C10 -60°", "energy_above_the_lowest_kj_per_mol": 0.10}
{"conformer": "3", "shape": "C1-S2-C3-C4 71°; S2-C3-C4-O5 -177°; C3-C4-O5-C6 84°; C4-O5-C6-C7 179°; C3-C4-C9-C10 -177°", "energy_above_the_lowest_kj_per_mol": 2.47}
{"conformer": "4", "shape": "C1-S2-C3-C4 -179°; S2-C3-C4-O5 64°; C3-C4-O5-C6 78°; C4-O5-C6-C7 -179°; C3-C4-C9-C10 -177°", "energy_above_the_lowest_kj_per_mol": 5.83}
{"conformer": "5", "shape": "C1-S2-C3-C4 167°; S2-C3-C4-O5 177°; C3-C4-O5-C6 83°; C4-O5-C6-C7 179°; C3-C4-C9-C10 56°", "energy_above_the_lowest_kj_per_mol": 6.02}